# Calculated bond dissociation enthalpy by substituent (gas phase, 298.15 K, machine-learned potential, ±0.6 kcal/mol)

substituent,molecule,product,bond dissociation enthalpy (kcal/mol)
dimethylphosphino,CN(C)COC(=N)CP(C)C,[CH2]N(C)C + CP(C)CC(=N)[O],75.8
allyl,C=CCCC(=N)OCN(C)C,C=CCCC(=N)[O] + [CH2]N(C)C,76.5
mercapto,CN(C)COC(=N)CS,[CH2]N(C)C + N=C([O])CS,76.9
difluoromethyl,CN(C)COC(=N)CC(F)F,[CH2]N(C)C + N=C([O])CC(F)F,77.0
benzyl,CN(C)COC(=N)CCc1ccccc1,[CH2]N(C)C + N=C([O])CCc1ccccc1,77.1
2-furyl,CN(C)COC(=N)Cc1ccco1,[CH2]N(C)C + N=C([O])Cc1ccco1,78.0
nitro,CN(C)COC(=N)C[N+](=O)[O-],[CH2]N(C)C + N=C([O])C[N+](=O)[O-],78.2
dimethylamino,CN(C)COC(=N)CN(C)C,[CH2]N(C)C + CN(C)CC(=N)[O],79.1